## Electron affinities of radicals, computed (isolated molecules, 298.15 K, from a machine-learned potential, ±2 kJ/mol)

radical: anion, electron affinity (kJ/mol)
- C=C(C)[C](C)C(=O)O: C=C(C)[C-](C)C(=O)O, 173.4
- C=C(C)[C](CB(O)O)C(=O)O: C=C(C)[C-](CB(O)O)C(=O)O, 179.4
- C#CC[C](Cc1ccc(OC)cc1)C(=O)O: C#CC[C-](Cc1ccc(OC)cc1)C(=O)O, 189.7
- C=C[C](CC1CO1)C(=O)O: C=C[C-](CC1CO1)C(=O)O, 193.4
- C=C[C](Cc1ccc(Cl)cc1)C(=O)O: C=C[C-](Cc1ccc(Cl)cc1)C(=O)O, 206.5
- C=C(C)C[C](OC(F)(F)F)C(=O)O: C=C(C)C[C-](OC(F)(F)F)C(=O)O, 226.6
- C=CC[C](C(=O)O)c1ccncc1: C=CC[C-](C(=O)O)c1ccncc1, 245.1
- C=C(C)C[C](C(=O)O)c1ccc(C(F)(F)F)cc1: C=C(C)C[C-](C(=O)O)c1ccc(C(F)(F)F)cc1, 245.3
- [C]#CCC(Cc1ccc(OC)cc1)C(=O)O: [C-]#CCC(Cc1ccc(OC)cc1)C(=O)O, 311.1
- C=C(C)C(CB([O])O)C(=O)O: C=C(C)C(CB([O-])O)C(=O)O, 319.8
- C=C(C)C(C)C([O])=O: C=C(C)C(C)C(=O)[O-], 336.9
- C#CCC(Cc1ccc(OC)cc1)C([O])=O: C#CCC(Cc1ccc(OC)cc1)C(=O)[O-], 361.9
- C=CC(CC1CO1)C([O])=O: C=CC(CC1CO1)C(=O)[O-], 363.0
- C=CC(Cc1ccc(Cl)cc1)C([O])=O: C=CC(Cc1ccc(Cl)cc1)C(=O)[O-], 367.7
- C=CCC(C([O])=O)c1ccncc1: C=CCC(C(=O)[O-])c1ccncc1, 377.5
- C=C(C)CC(C([O])=O)c1ccc(C(F)(F)F)cc1: C=C(C)CC(C(=O)[O-])c1ccc(C(F)(F)F)cc1, 383.1
- C=C(C)CC(OC(F)(F)F)C([O])=O: C=C(C)CC(OC(F)(F)F)C(=O)[O-], 389.6
- C=C(C)C(CB(O)O)C([O])=O: C=C(C)C(CB(O)O)C(=O)[O-], 402.0